**Torsional profiles, calculated (gas phase, the rest relaxed at each angle, atoms numbered as in the SMILES, hydrogens last, from a machine-learned potential, ±0.1 kcal/mol)**

C1CC([C@@H]2CO2)C1:

C2-C3-C4-C5 angle (degrees): torsional energy (kcal/mol)
- 0: 1.9
- 15: 1.6
- 30: 1.6
- 45: 2.0
- 60: 3.0
- 75: 3.9
- 90: 3.5
- 105: 1.9
- 120: 0.4
- 135: 0.0
- 150: 0.6
- 165: 1.7
- 180: 2.9
- 195: 3.5
- 210: 3.1
- 225: 2.1
- 240: 1.2
- 255: 0.8
- 270: 1.0
- 285: 1.7
- 300: 2.6
- 315: 3.2
- 330: 3.1
- 345: 2.5

Br/C=C/c1ccco1:

- 0: 1.6
- 15: 1.7
- 30: 1.9
- 45: 2.5
- 60: 3.5
- 75: 4.7
- 90: 5.6
- 105: 5.7
- 120: 4.4
- 135: 2.7
- 150: 1.2
- 165: 0.3
- 180: 0.0
- 195: 0.3
- 210: 1.2
- 225: 2.7
- 240: 4.4
- 255: 5.7
- 270: 5.6
- 285: 4.7
- 300: 3.5
- 315: 2.5
- 330: 1.9
- 345: 1.7

NC(=O)c1ccon1:

N1-C2-C4-C5 angle (degrees): torsional energy (kcal/mol)
- 0: 7.2
- 15: 6.9
- 30: 6.7
- 45: 6.9
- 60: 7.2
- 75: 7.3
- 90: 6.8
- 105: 5.7
- 120: 4.0
- 135: 2.4
- 150: 1.1
- 165: 0.3
- 180: 0.0
- 195: 0.3
- 210: 1.1
- 225: 2.4
- 240: 4.0
- 255: 5.7
- 270: 6.8
- 285: 7.3
- 300: 7.2
- 315: 6.9
- 330: 6.7
- 345: 6.9

O=C(Br)CCl:

O1-C2-C4-Cl5 angle (degrees): torsional energy (kcal/mol)
- 0: 0.0
- 15: 0.3
- 30: 1.1
- 45: 2.0
- 60: 2.6
- 75: 2.4
- 90: 1.9
- 105: 1.5
- 120: 1.5
- 135: 1.7
- 150: 2.2
- 165: 2.6
- 180: 2.7
- 195: 2.6
- 210: 2.2
- 225: 1.7
- 240: 1.5
- 255: 1.5
- 270: 1.9
- 285: 2.4
- 300: 2.6
- 315: 2.0
- 330: 1.1
- 345: 0.3

Clc1ccc([C@@H]2C=CC2)cc1:

C4-C5-C6-C7 angle (degrees): torsional energy (kcal/mol)
- 0: 0.5
- 15: 0.2
- 30: 0.0
- 45: 0.0
- 60: 0.4
- 75: 1.1
- 90: 1.8
- 105: 2.1
- 120: 1.8
- 135: 1.4
- 150: 1.1
- 165: 0.8
- 180: 0.4
- 195: 0.2
- 210: 0.0
- 225: 0.0
- 240: 0.3
- 255: 1.0
- 270: 1.7
- 285: 2.1
- 300: 1.8
- 315: 1.4
- 330: 1.1
- 345: 0.8

C=C/C=N/C(C)=O:

C3-N4-C5-C6 angle (degrees): torsional energy (kcal/mol)
- 0: 5.3
- 15: 5.1
- 30: 4.5
- 45: 3.6
- 60: 2.6
- 75: 1.9
- 90: 1.3
- 105: 0.8
- 120: 0.3
- 135: 0.0
- 150: 0.1
- 165: 0.6
- 180: 0.9
- 195: 0.6
- 210: 0.1
- 225: 0.0
- 240: 0.3
- 255: 0.8
- 270: 1.3
- 285: 1.9
- 300: 2.6
- 315: 3.6
- 330: 4.5
- 345: 5.1